**Torsional profiles (computed, isolated molecules, the rest relaxed at each angle, atoms numbered as in the SMILES, hydrogens last, ±0.1 kcal/mol)**

C#CCC=C=O:

| C2-C3-C4-C5 angle (degrees) | relative energy (kcal/mol) |
| --- | --- |
| 0 | 0.0 |
| 60 | 1.6 |
| 120 | 0.4 |
| 180 | 2.0 |
| 240 | 0.4 |
| 300 | 1.6 |

Cc1ccc([C@@H]2CC=CCC2)cc1:

| C4-C5-C6-C7 angle (degrees) | relative energy (kcal/mol) |
| --- | --- |
| 0 | 1.2 |
| 60 | 0.0 |
| 120 | 0.9 |
| 180 | 1.2 |
| 240 | 0.0 |
| 300 | 0.9 |

C=C[C@@H](C#N)N=C=O:

| C2-C3-N6-C7 angle (degrees) | relative energy (kcal/mol) |
| --- | --- |
| 0 | 0.1 |
| 60 | 0.2 |
| 120 | 0.7 |
| 180 | 0.5 |
| 240 | 0.3 |
| 300 | 0.0 |